**Enthalpies of homolysis (computed, gas phase, 298.15 K, machine-learned potential, ±1.9 kJ/mol)**

COCNC(=O)CBr:

{"bond": "C-O", "radicals_formed": "[CH3] (methyl radical) + [O]CNC(=O)CBr", "enthalpy_of_homolysis_kj_per_mol": 355}
{"bond": "C-O", "radicals_formed": "C[O] (methoxy radical) + [CH2]NC(=O)CBr", "enthalpy_of_homolysis_kj_per_mol": 345}
{"bond": "C-N", "radicals_formed": "[CH2]OC + [NH]C(=O)CBr", "enthalpy_of_homolysis_kj_per_mol": 411}
{"bond": "C-N", "radicals_formed": "COC[NH] + O=[C]CBr", "enthalpy_of_homolysis_kj_per_mol": 410}
{"bond": "C-C", "radicals_formed": "COCN[C]=O + [CH2]Br", "enthalpy_of_homolysis_kj_per_mol": 361}
{"bond": "C-Br", "radicals_formed": "[CH2]C(=O)NCOC + [Br] (bromine atom)", "enthalpy_of_homolysis_kj_per_mol": 276}
{"bond": "C-H", "radicals_formed": "[CH2]OCNC(=O)CBr + [H] (hydrogen atom)", "enthalpy_of_homolysis_kj_per_mol": 406}
{"bond": "C-H", "radicals_formed": "CO[CH]NC(=O)CBr + [H] (hydrogen atom)", "enthalpy_of_homolysis_kj_per_mol": 395}
{"bond": "N-H", "radicals_formed": "COC[N]C(=O)CBr + [H] (hydrogen atom)", "enthalpy_of_homolysis_kj_per_mol": 462}
{"bond": "C-H", "radicals_formed": "COCNC(=O)[CH]Br + [H] (hydrogen atom)", "enthalpy_of_homolysis_kj_per_mol": 394}

Oc1nc(Cl)cs1:

{"bond": "C-O", "radicals_formed": "[OH] (hydroxyl radical) + Clc1cs[c]n1", "enthalpy_of_homolysis_kj_per_mol": 477}
{"bond": "C-Cl", "radicals_formed": "Oc1n[c]cs1 + [Cl] (chlorine atom)", "enthalpy_of_homolysis_kj_per_mol": 406}
{"bond": "O-H", "radicals_formed": "[O]c1nc(Cl)cs1 + [H] (hydrogen atom)", "enthalpy_of_homolysis_kj_per_mol": 331}
{"bond": "C-H", "radicals_formed": "Oc1nc(Cl)[c]s1 + [H] (hydrogen atom)", "enthalpy_of_homolysis_kj_per_mol": 504}